## Computed conformers of CON1CC[C@@H](N)C1 (isolated molecules, atoms numbered as in the SMILES, hydrogens last, from a machine-learned potential, ±0.1 kcal/mol)

conformer	shape	energy above the lowest (kcal/mol)
1	C1-O2-N3-C4 -112°; C5-C6-N7-H17 -180°	0.00
2	C1-O2-N3-C4 -122°; C5-C6-N7-H17 52°	0.52
3	C1-O2-N3-C4 132°; C5-C6-N7-H17 -65°	0.72
4	C1-O2-N3-C4 128°; C5-C6-N7-H17 65°	0.75